## Calculated enthalpies of homolysis (gas phase, 298.15 K, machine-learned potential, ±0.02 eV)

### CCc1cc(=O)cco1

bond: radicals formed, enthalpy of homolysis (eV)
C-C: [CH3] (methyl radical) + [CH2]c1cc(=O)cco1, 3.416
C-C: [CH2]C (ethyl radical) + O=c1c[c]occ1, 4.600
C-H: [CH2]Cc1cc(=O)cco1 + [H] (hydrogen atom), 4.439
C-H: C[CH]c1cc(=O)cco1 + [H] (hydrogen atom), 3.802
C-H: CCc1[c]c(=O)cco1 + [H] (hydrogen atom), 5.025
C-H: CCc1cc(=O)[c]co1 + [H] (hydrogen atom), 5.051
C-H: CCc1cc(=O)c[c]o1 + [H] (hydrogen atom), 4.876

### CN(C)c1cc(=O)cco1

C-N: [CH3] (methyl radical) + C[N]c1cc(=O)cco1, 3.072
C-N: C[N]C + O=c1c[c]occ1, 4.411
C-H: [CH2]N(C)c1cc(=O)cco1 + [H] (hydrogen atom), 3.980
C-H: CN(C)c1[c]c(=O)cco1 + [H] (hydrogen atom), 5.021
C-H: CN(C)c1cc(=O)[c]co1 + [H] (hydrogen atom), 5.059
C-H: CN(C)c1cc(=O)c[c]o1 + [H] (hydrogen atom), 4.886

### COC(=O)c1cc(=O)cco1

C-O: [CH3] (methyl radical) + [O]C(=O)c1cc(=O)cco1, 3.892
C-O: C[O] (methoxy radical) + O=[C]c1cc(=O)cco1, 4.385
C-C: CO[C]=O + O=c1c[c]occ1, 4.502
C-H: [CH2]OC(=O)c1cc(=O)cco1 + [H] (hydrogen atom), 4.325
C-H: COC(=O)c1[c]c(=O)cco1 + [H] (hydrogen atom), 5.071
C-H: COC(=O)c1cc(=O)[c]co1 + [H] (hydrogen atom), 5.061
C-H: COC(=O)c1cc(=O)c[c]o1 + [H] (hydrogen atom), 4.907

### COCc1cc(=O)cco1

C-O: [CH3] (methyl radical) + [O]Cc1cc(=O)cco1, 3.658
C-O: C[O] (methoxy radical) + [CH2]c1cc(=O)cco1, 3.128
C-C: [CH2]OC + O=c1c[c]occ1, 4.376
C-H: [CH2]OCc1cc(=O)cco1 + [H] (hydrogen atom), 4.213
C-H: CO[CH]c1cc(=O)cco1 + [H] (hydrogen atom), 3.625
C-H: COCc1[c]c(=O)cco1 + [H] (hydrogen atom), 5.048
C-H: COCc1cc(=O)[c]co1 + [H] (hydrogen atom), 5.047
C-H: COCc1cc(=O)c[c]o1 + [H] (hydrogen atom), 4.885

### COc1ccc(-c2cc(=O)cco2)cc1

C-O: [CH3] (methyl radical) + [O]c1ccc(-c2cc(=O)cco2)cc1, 2.806
C-O: C[O] (methoxy radical) + O=c1ccoc(-c2cc[c]cc2)c1, 4.459
C-C: COc1cc[c]cc1 + O=c1c[c]occ1, 5.275
C-H: [CH2]Oc1ccc(-c2cc(=O)cco2)cc1 + [H] (hydrogen atom), 4.250
C-H: COc1[c]cc(-c2cc(=O)cco2)cc1 + [H] (hydrogen atom), 4.892
C-H: COc1c[c]c(-c2cc(=O)cco2)cc1 + [H] (hydrogen atom), 4.874
C-H: COc1ccc(-c2[c]c(=O)cco2)cc1 + [H] (hydrogen atom), 5.001
C-H: COc1ccc(-c2cc(=O)[c]co2)cc1 + [H] (hydrogen atom), 5.053
C-H: COc1ccc(-c2cc(=O)c[c]o2)cc1 + [H] (hydrogen atom), 4.876

### CS(=O)(=O)c1cc(=O)cco1

C-S: [CH3] (methyl radical) + O=c1ccoc([S](=O)=O)c1, 3.199
C-S: C[S](=O)=O + O=c1c[c]occ1, 3.327
C-H: [CH2]S(=O)(=O)c1cc(=O)cco1 + [H] (hydrogen atom), 4.544
C-H: CS(=O)(=O)c1[c]c(=O)cco1 + [H] (hydrogen atom), 5.127
C-H: CS(=O)(=O)c1cc(=O)[c]co1 + [H] (hydrogen atom), 5.066
C-H: CS(=O)(=O)c1cc(=O)c[c]o1 + [H] (hydrogen atom), 4.929

### CS(=O)c1cc(=O)cco1

C-S: [CH3] (methyl radical) + O=[S]c1cc(=O)cco1, 2.294
C-S: C[S]=O + O=c1c[c]occ1, 2.722
C-H: [CH2]S(=O)c1cc(=O)cco1 + [H] (hydrogen atom), 4.457
C-H: CS(=O)c1[c]c(=O)cco1 + [H] (hydrogen atom), 5.139
C-H: CS(=O)c1cc(=O)[c]co1 + [H] (hydrogen atom), 5.056
C-H: CS(=O)c1cc(=O)c[c]o1 + [H] (hydrogen atom), 4.910

### CSc1cc(=O)cco1

C-S: [CH3] (methyl radical) + O=c1ccoc([S])c1, 2.981
C-S: C[S] + O=c1c[c]occ1, 3.756
C-H: [CH2]Sc1cc(=O)cco1 + [H] (hydrogen atom), 4.139
C-H: CSc1[c]c(=O)cco1 + [H] (hydrogen atom), 5.053
C-H: CSc1cc(=O)[c]co1 + [H] (hydrogen atom), 5.052
C-H: CSc1cc(=O)c[c]o1 + [H] (hydrogen atom), 4.888